**Calculated deprotonation enthalpies (gas phase, 298.15 K, machine-learned potential, ±2 kJ/mol)**

OCC=Cc1ccccc1

| ion formed | atom | deprotonation enthalpy (kJ/mol) |
| --- | --- | --- |
| [O-]CC=Cc1ccccc1 | O | 1544.0 |

OCC=Cc1ccco1

| ion formed | atom | deprotonation enthalpy (kJ/mol) |
| --- | --- | --- |
| [O-]CC=Cc1ccco1 | O | 1543.9 |

OCC=Cc1ccncc1

| ion formed | atom | deprotonation enthalpy (kJ/mol) |
| --- | --- | --- |
| [O-]CC=Cc1ccncc1 | O | 1522.3 |

OCCC=CC(F)(F)F

| ion formed | atom | deprotonation enthalpy (kJ/mol) |
| --- | --- | --- |
| [O-]CCC=CC(F)(F)F | O | 1531.9 |

OCCC=CC1CC1

| ion formed | atom | deprotonation enthalpy (kJ/mol) |
| --- | --- | --- |
| [O-]CCC=CC1CC1 | O | 1568.9 |